# Geometry (calculated, isolated molecules, Å, at the energy minimum)

47
C17H26N2O2
H -0.1941 -2.1341 -2.4375
H 2.8276 0.6164 2.9812
C -3.5827 -2.9334 -1.4718
C 1.9610 2.1424 1.7544
H 0.3358 -3.9769 -0.8268
H 1.6757 1.7600 -0.9089
H -0.8914 4.5863 -0.1131
H -2.4182 -2.0781 -3.1066
H -0.1965 0.3951 -1.3040
H 2.5338 0.3783 -0.2565
C 3.7193 2.5332 3.3590
C -1.4991 -4.4407 -1.8391
H 1.3069 5.2392 0.5000
H -3.6555 -2.6882 -0.4110
C 0.4947 -1.3571 -0.5711
N 2.8597 4.3538 2.0668
H -4.6018 -2.9084 -1.8627
C 3.6873 3.8692 2.9942
H 1.4535 3.8705 -0.5896
H -3.4332 -0.9310 -2.2291
H -0.6854 4.0733 1.5688
H -3.3028 -4.9493 -0.7912
C -0.6716 -3.5607 -0.9034
N 0.7027 -0.0403 -1.1399
H 0.1344 -1.3426 0.4692
H -0.7390 1.8982 2.0620
H -3.4858 -4.8192 -2.5197
C -3.0143 -4.3480 -1.6553
H 4.4049 2.1844 4.1173
C -0.4353 1.5895 1.0545
C -0.5225 -2.1242 -1.3889
C 1.0331 1.1704 1.0686
C 2.8401 1.6684 2.7243
C 1.5451 0.8351 -0.3497
C -0.3544 3.8986 0.5381
C -2.7912 -1.8030 -2.1133
H -1.2350 -4.1861 -2.8688
H -1.0941 -3.5573 0.1052
H 4.3484 4.5881 3.4609
H -1.2080 -5.4841 -1.7079
C 1.1373 4.1666 0.4134
H -1.0442 0.7329 0.7639
H 1.0598 0.2527 1.6645
O -0.7474 2.6051 0.1241
H 1.4453 -1.8961 -0.5802
C 2.0148 3.5155 1.4516
O -1.7177 -1.3644 -1.2959
SMILES: c1cnc2c(c1)[C@H](CNC[C@H]1CCCCCO1)COCC2

21
C5H10BN3O2
O -2.8725 -1.2065 -1.9017
H 0.2949 1.0529 2.1896
O -4.1507 -0.8415 0.0493
N 1.6985 0.6510 -0.1197
H 2.3579 1.3748 1.7377
C -1.6993 -0.2094 0.0811
H 2.7127 -0.3473 1.4651
B -2.9609 -0.7744 -0.6124
H 3.6151 0.9167 0.6095
H 3.1391 0.4507 -1.5955
H 1.4719 0.1541 -2.1256
N -0.1677 0.6378 1.4038
C -1.5006 0.2851 1.3361
H 2.3217 -1.0769 -1.1855
C 2.1864 0.0014 -1.3244
C 0.3850 0.3547 0.1859
H -2.1655 0.4032 2.1717
H -4.8387 -1.2085 -0.5094
H -1.9678 -1.0881 -2.2103
C 2.6350 0.6363 0.9865
N -0.4946 -0.1664 -0.6318
SMILES: CN(C)c1nc(B(O)O)c[nH]1

21
C9H10O2
H 2.7911 2.0357 -0.7521
H -1.6310 -0.8212 -1.5958
C 0.7051 0.5856 0.1132
H -3.7244 -2.4363 -0.8468
C 1.8945 -0.2939 0.0994
H 2.4057 -0.2185 1.0677
H -4.0633 -1.9083 1.8104
C -3.3690 -1.5218 1.0886
O 2.7837 -0.0330 -0.9567
H -0.2216 2.2940 -1.0982
H 4.0641 1.1718 0.1391
C 3.4763 1.1861 -0.7837
C -2.0760 -0.9125 -0.6208
C -0.6427 0.7562 0.7713
O -2.4819 -0.5963 1.5505
H 1.5584 -1.3245 -0.0148
C -3.1672 -1.7546 -0.2296
C -0.0382 1.5309 -0.3653
H -0.7078 1.2001 1.7602
C -1.7002 -0.2334 0.4959
H 4.1444 1.2940 -1.6324
SMILES: COCC1=C[C@H]1c1ccco1

28
C6H9BF4N2O6
H 2.1442 0.4063 1.2855
H 0.5238 0.6063 3.2040
B -1.7718 -0.2223 1.7278
H -2.2446 1.4924 2.3906
C 0.3998 0.0519 0.3078
C 0.6631 1.4677 -1.9908
H -0.2702 -2.0931 0.1066
F -0.6151 1.3723 -2.3429
H -0.3034 2.1894 0.9730
O -1.8955 -1.5739 1.7940
N 1.1617 0.6309 1.4085
O 0.7956 -0.0852 2.5942
F 0.8591 2.6720 -1.4504
C -1.0553 0.4670 0.4786
C 1.1111 0.3832 -1.0401
H 2.1700 0.5769 -0.8568
O -1.1808 -1.4950 -2.0880
H 1.4460 -1.8789 0.5514
C 1.0228 -1.1081 -1.4189
O 0.3664 -1.5532 -3.6136
H -2.3994 -1.8499 2.5625
N -0.0253 -1.4254 -2.4737
F 1.3928 1.4054 -3.1105
F 2.1789 -1.6389 -1.8592
O -2.3329 0.5748 2.6746
C 0.6031 -1.4605 0.0047
O -1.1457 1.8944 0.6079
H -1.5984 0.1935 -0.4267
SMILES: O=[N+]([O-])[C@]1(F)C[C@](NO)([C@H](O)B(O)O)[C@@H]1C(F)(F)F

28
C6H9BF4N2O6
B 1.4590 1.8383 -0.4938
H -3.4088 1.1996 -0.0168
H -1.2489 -0.4051 1.7025
H 3.2137 0.9978 -0.6688
N 0.4122 -2.8146 -0.0049
H -1.0698 2.0639 0.2783
C -0.7753 -1.9114 0.2944
C 0.8494 -0.4809 1.8444
F 0.8114 -1.2182 2.9502
F 1.0157 0.7988 2.2090
C -0.6364 0.1742 -0.2958
C -1.2819 -1.1001 -0.8938
N -1.5291 1.3175 -0.2350
O 1.0265 -2.6092 -1.0396
C 0.6066 0.6159 -1.0731
F -1.6774 -2.6894 0.9229
O 2.8136 1.8315 -0.4208
H 1.2443 -0.2590 -1.1934
O 0.6752 -3.6506 0.8337
O -2.6730 0.9801 0.5583
F 1.9479 -0.8384 1.1632
C -0.4111 -0.6162 1.0379
H 1.4060 3.6714 0.1384
H -2.3671 -1.0659 -0.8590
O 0.2099 0.9655 -2.4086
H -0.4921 1.6190 -2.3235
O 0.8004 2.9772 -0.1330
H -0.9211 -1.3919 -1.8731
SMILES: O=[N+]([O-])[C@]1(F)C[C@](NO)([C@@H](O)B(O)O)[C@@H]1C(F)(F)F

28
C6H9BF4N2O6
H -0.3690 -1.7827 0.7655
O -3.7830 -0.7532 -0.2472
O -2.7643 -2.2902 0.9035
F 0.2330 0.8566 2.6069
H 1.2170 1.5610 0.6582
H -1.5793 -1.2109 -2.4533
H -2.1043 0.9451 -1.0155
C -0.4163 -0.7114 0.9434
C 0.3111 -0.4296 2.2346
H 3.6329 -1.1339 -0.8035
H 0.6299 1.8362 -2.0648
O 0.8552 2.2138 -1.2084
F -2.3570 0.3383 2.0590
O 2.7435 -0.8736 -0.5504
N -2.8804 -1.1649 0.4588
N -0.0177 -0.5693 -1.5704
C 1.1193 1.1066 -0.3283
H 3.1770 2.1396 -1.3773
O 3.4959 1.2416 -1.2485
C -1.8454 -0.1459 0.9010
F 1.6098 -0.7236 2.1246
O -1.1354 -1.4642 -1.6404
F -0.1876 -1.1620 3.2278
H -1.3420 1.8580 0.3152
C -1.4580 0.8804 -0.1472
C -0.0901 0.1760 -0.3195
H 0.7795 -1.1959 -1.5045
B 2.5255 0.4583 -0.7196
SMILES: O=[N+]([O-])[C@]1(F)C[C@@](NO)([C@H](O)B(O)O)[C@H]1C(F)(F)F